## Computed reaction enthalpies from bond strengths (gas phase, 298.15 K, bond dissociation enthalpies in kJ/mol, ±2 kJ/mol)

CCc1ccc(N(C)C)o1 + [H][H] -> CNC + CCc1ccco1
Broken: N-C in CCc1ccc(N(C)C)o1 434.3, H-H in [H][H] 435.4
Formed: N-H in CNC 392.6, C-H in CCc1ccco1 500.4
ΔH = 869.7 - 893.0 = -23.3 kJ/mol